**Conformers (calculated, isolated molecules, atoms numbered as in the SMILES, hydrogens last, machine-learned potential, ±0.4 kJ/mol)**

CN(CC1CC1)C(=O)CC(=O)O:

conformer: shape | energy above the lowest (kJ/mol)
1: C1-N2-C3-C4 -69°; N2-C3-C4-C5 -148°; C1-N2-C7-O8 174°; N2-C7-C9-C10 176°; C7-C9-C10-O11 -176°; hydrogen bond O12-H···O8 1.64 Å | 0.0
2: C1-N2-C3-C4 -72°; N2-C3-C4-C5 -146°; C1-N2-C7-O8 174°; N2-C7-C9-C10 179°; C7-C9-C10-O11 -178°; hydrogen bond O12-H···O8 1.63 Å | 0.4
3: C1-N2-C3-C4 -80°; N2-C3-C4-C5 -150°; C1-N2-C7-O8 178°; N2-C7-C9-C10 -167°; C7-C9-C10-O11 168°; hydrogen bond O12-H···O8 1.64 Å | 0.8
4: C1-N2-C3-C4 -79°; N2-C3-C4-C5 85°; C1-N2-C7-O8 172°; N2-C7-C9-C10 177°; C7-C9-C10-O11 -176°; hydrogen bond O12-H···O8 1.64 Å | 1.1
5: C1-N2-C3-C4 -89°; N2-C3-C4-C5 158°; C1-N2-C7-O8 174°; N2-C7-C9-C10 -166°; C7-C9-C10-O11 169°; hydrogen bond O12-H···O8 1.64 Å | 2.0

CN(CC1CC1)C(=O)CC=O:

1: C1-N2-C3-C4 68°; N2-C3-C4-C5 77°; C1-N2-C7-O8 -173°; N2-C7-C9-C10 79°; C7-C9-C10-O11 -118° | 0.0
2: C1-N2-C3-C4 77°; N2-C3-C4-C5 -157°; C1-N2-C7-O8 5°; N2-C7-C9-C10 -80°; C7-C9-C10-O11 120° | 1.3
3: C1-N2-C3-C4 -79°; N2-C3-C4-C5 156°; C1-N2-C7-O8 171°; N2-C7-C9-C10 -78°; C7-C9-C10-O11 118° | 1.4
4: C1-N2-C3-C4 67°; N2-C3-C4-C5 -157°; C1-N2-C7-O8 -1°; N2-C7-C9-C10 80°; C7-C9-C10-O11 -119° | 1.8
5: C1-N2-C3-C4 86°; N2-C3-C4-C5 -157°; C1-N2-C7-O8 -170°; N2-C7-C9-C10 -84°; C7-C9-C10-O11 117° | 2.0

CN(CC1CC1)C(=O)CCO:

1: C1-N2-C3-C4 72°; N2-C3-C4-C5 148°; C1-N2-C7-O8 -174°; N2-C7-C9-C10 -177°; C7-C9-C10-O11 -63°; hydrogen bond O11-H···O8 2.05 Å | 0.0
2: C1-N2-C3-C4 -73°; N2-C3-C4-C5 157°; C1-N2-C7-O8 -5°; N2-C7-C9-C10 179°; C7-C9-C10-O11 62°; hydrogen bond O11-H···O8 2.07 Å | 1.2
3: C1-N2-C3-C4 -77°; N2-C3-C4-C5 157°; C1-N2-C7-O8 170°; N2-C7-C9-C10 -177°; C7-C9-C10-O11 -62°; hydrogen bond O11-H···O8 2.05 Å | 1.2
4: C1-N2-C3-C4 62°; N2-C3-C4-C5 150°; C1-N2-C7-O8 1°; N2-C7-C9-C10 -179°; C7-C9-C10-O11 62°; hydrogen bond O11-H···O8 2.05 Å | 3.6
5: C1-N2-C3-C4 -88°; N2-C3-C4-C5 -34°; C1-N2-C7-O8 3°; N2-C7-C9-C10 -169°; C7-C9-C10-O11 -64°; hydrogen bond O11-H···O8 2.02 Å | 4.7